## Deprotonation enthalpies (computed, gas phase, 298.15 K, ±0.02 eV)

### CC(=O)NN1CCN(CN)CC1

ion formed: atom; deprotonation enthalpy (eV)
- CC(=O)[N-]N1CCN(CN)CC1: N; 15.508
- [CH2-]C(=O)NN1CCN(CN)CC1: C; 16.131
- CC(=O)NN1CCN(C[NH-])CC1: N; 16.585

### CC(=O)NN1CCN(Cc2ccccc2)CC1

- CC(=O)[N-]N1CCN(Cc2ccccc2)CC1: N; 15.306
- [CH2-]C(=O)NN1CCN(Cc2ccccc2)CC1: C; 16.157

### CC(=O)NN1CCN(F)CC1

- CC(=O)[N-]N1CCN(F)CC1: N; 15.118
- [CH2-]C(=O)NN1CCN(F)CC1: C; 15.946